Isomers, calculated (isolated molecules, 298.15 K, machine-learned potential, ±0.8 kJ/mol)

C10H15F3O

isomer	relative enthalpy (kJ/mol)
FC(F)(F)O[C@]12CCCC[C@@H]1CCC2	0
FC(F)(F)O[C@]12CCCC[C@H]1CCC2	0

C3H2ClF3O2

isomer	relative enthalpy (kJ/mol)
FC(F)(F)O[C@H]1O[C@@H]1Cl	0
FC(F)(F)O[C@H]1O[C@H]1Cl	6

C8H13BrO

isomer	relative enthalpy (kJ/mol)
COC[C@H]1C=CCC[C@@H]1Br	0
COC[C@H]1C=CCC[C@H]1Br	1